**Computed heats of reaction (gas phase, 298.15 K, ±0.6 kcal/mol)**

reaction,type,ΔH (kcal/mol),Gibbs energy of reaction (kcal/mol)
NCN=C=S + ClCl → NC(Cl)N=C=S + Cl,chlorination of a saturated carbon,-30.1,-29.4
C=C(C)CC(=S)SC + [H][H] → CSC(=S)CC(C)C,hydrogenation of the C=C bond,-29.8,-20.9
NC(=O)C1CCSCN1 + C → CC1CCSCN1 + NC=O,exchange of groups with methane,8.8,6.4
COCC(=O)NCF + C → CCOC + O=CNCF,exchange of groups with methane,9.0,7.3
C=CSC(Br)C=C + OO → C=CC(Br)S(=O)C=C + O,oxidation of the sulfur atom with hydrogen peroxide,-48.6,-47.0
CSCC(O)CC(C)=O + [H][H] → CSCC(O)CC(C)O,hydrogenation of the C=O bond,-11.7,-3.0